**Interaction energies, calculated (gas phase, molecules kept rigid in the shapes that they have in contact, zero with the same shapes far apart, from a machine-learned potential, ±0.004 eV)**

CC and NC=O, C···N:

distance (Å)  energy (eV)
3.12          -0.030
3.32          -0.076
3.52          -0.086
3.72          -0.081
3.92          -0.069
4.22          -0.052
4.52          -0.037
5.02          -0.021
5.52          -0.012
6.52          -0.004
7.52          -0.002
9.52          -0.001

C#CC[C@@H]1CN1 and NC=O, N···H:

distance (Å)  energy (eV)
1.62          -0.132
1.82          -0.287
2.02          -0.322
2.22          -0.303
2.42          -0.266
2.72          -0.204
3.02          -0.153
3.52          -0.094
4.02          -0.060
5.02          -0.028
6.02          -0.015
8.02          -0.006

FC[C@@H]1CO1 and O=c1cc[nH]c(=O)[nH]1, O···H:

distance (Å)  energy (eV)
1.44          -0.179
1.64          -0.442
1.84          -0.498
2.04          -0.467
2.24          -0.407
2.54          -0.312
2.84          -0.234
3.34          -0.147
3.84          -0.096
4.84          -0.047
5.84          -0.027
7.84          -0.012

N/N=C/CO and NC=O, N···H:

distance (Å)  energy (eV)
1.62          -0.196
1.82          -0.437
2.02          -0.491
2.22          -0.461
2.42          -0.400
2.72          -0.303
3.02          -0.222
3.52          -0.131
4.02          -0.080
5.02          -0.035
6.02          -0.017
8.02          -0.007

O=C1CC[C@@H]1S and Br, O···Br:

distance (Å)  energy (eV)
2.92          -0.105
3.12          -0.223
3.32          -0.249
3.52          -0.235
3.72          -0.205
4.02          -0.156
4.32          -0.115
4.82          -0.069
5.32          -0.042
6.32          -0.017
7.32          -0.008
9.32          -0.002

COC(C)OC and N, O···H:

distance (Å)  energy (eV)
1.75          -0.047
1.95          -0.145
2.15          -0.166
2.35          -0.156
2.55          -0.134
2.85          -0.101
3.15          -0.074
3.65          -0.045
4.15          -0.028
5.15          -0.013
6.15          -0.007
8.15          -0.003